Reaction enthalpies from bond strengths (calculated, isolated molecules, 298.15 K, bond dissociation enthalpies in kJ/mol, machine-learned potential, ±2 kJ/mol)

c1cnc2nscc2c1 + ClCl → Clc1snc2ncccc12 + Cl; broken C-H in c1cnc2nscc2c1 488, Cl-Cl in ClCl 242; formed C-Cl in Clc1snc2ncccc12 405, H-Cl in Cl 431; ΔH 730 - 836 = -106 kJ/mol

c1cnnnc1 + BrBr → Br + Brc1ccnnn1; broken H-C in c1cnnnc1 449, Br-Br in BrBr 192; formed H-Br in Br 365, C-Br in Brc1ccnnn1 317; ΔH 641 - 682 = -41 kJ/mol